## Bond dissociation enthalpies (calculated, isolated molecules, 298.15 K, some bonds left out, machine-learned potential, ±2 kJ/mol)

### C=CN(C)CCC#N

bond,radicals formed,bond dissociation enthalpy (kJ/mol)
C-N,C=C[N]CCC#N + [CH3] (methyl radical),288.0
C-N,C=C[N]C + [CH2]CC#N,296.6
C-C,[CH2]N(C)C=C + [CH2]C#N,307.5
C-H,[CH2]N(C=C)CCC#N + [H] (hydrogen atom),382.0
C-H,C=CN(C)[CH]CC#N + [H] (hydrogen atom),387.8
C-H,C=CN(C)C[CH]C#N + [H] (hydrogen atom),390.8
C-N,[CH]=C (vinyl radical) + C[N]CCC#N,398.2
C-H,C=[C]N(C)CCC#N + [H] (hydrogen atom),447.7
C-H,[CH]=CN(C)CCC#N + [H] (hydrogen atom),472.2
C-C,[CH2]CN(C)C=C + [C]#N,506.3

### O=C(Nc1ccccc1C(=O)NC1CCCCN1)c1ncno1

bond,radicals formed,bond dissociation enthalpy (kJ/mol)
C-H,O=C(Nc1ccccc1C(=O)N[C]1CCCCN1)c1ncno1 + [H] (hydrogen atom),375.9
C-N,O=[C]c1ncno1 + [NH]c1ccccc1C(=O)NC1CCCCN1,377.1
C-N,[NH]C(=O)c1ccccc1NC(=O)c1ncno1 + [CH]1CCCCN1,378.4
C-H,O=C(Nc1ccccc1C(=O)NC1CCC[CH]N1)c1ncno1 + [H] (hydrogen atom),379.3
N-H,O=C(Nc1ccccc1C(=O)NC1CCCC[N]1)c1ncno1 + [H] (hydrogen atom),393.1
C-N,O=[C]c1ccccc1NC(=O)c1ncno1 + [NH]C1CCCCN1,404.1
C-H,O=C(Nc1ccccc1C(=O)NC1C[CH]CCN1)c1ncno1 + [H] (hydrogen atom),408.5
C-H,O=C(Nc1ccccc1C(=O)NC1CC[CH]CN1)c1ncno1 + [H] (hydrogen atom),421.1
C-H,O=C(Nc1ccccc1C(=O)NC1[CH]CCCN1)c1ncno1 + [H] (hydrogen atom),421.2
C-C,O=C(Nc1[c]cccc1)c1ncno1 + O=[C]NC1CCCCN1,428.5
C-C,O=[C]Nc1ccccc1C(=O)NC1CCCCN1 + [c]1ncno1,434.1
N-H,O=C(Nc1ccccc1C(=O)[N]C1CCCCN1)c1ncno1 + [H] (hydrogen atom),440.3
C-H,O=C(Nc1ccc[c]c1C(=O)NC1CCCCN1)c1ncno1 + [H] (hydrogen atom),461.0
C-H,O=C(Nc1[c]cccc1C(=O)NC1CCCCN1)c1ncno1 + [H] (hydrogen atom),464.8
C-H,O=C(Nc1cc[c]cc1C(=O)NC1CCCCN1)c1ncno1 + [H] (hydrogen atom),467.1
C-H,O=C(Nc1c[c]ccc1C(=O)NC1CCCCN1)c1ncno1 + [H] (hydrogen atom),471.0
C-N,[NH]C(=O)c1ncno1 + O=C(NC1CCCCN1)c1[c]cccc1,486.6
C-H,O=C(Nc1ccccc1C(=O)NC1CCCCN1)c1n[c]no1 + [H] (hydrogen atom),496.5

### CC(C)CC(=O)c1cccc(S)c1

bond,radicals formed,bond dissociation enthalpy (kJ/mol)
S-H,CC(C)CC(=O)c1cccc([S])c1 + [H] (hydrogen atom),337.8
C-C,C[CH]C (isopropyl radical) + [CH2]C(=O)c1cccc(S)c1,345.9
C-C,[CH2]C(C)C + O=[C]c1cccc(S)c1,354.8
C-S,CC(C)CC(=O)c1c[c]ccc1 + [SH] (sulfanyl radical),367.1
C-C,[CH3] (methyl radical) + C[CH]CC(=O)c1cccc(S)c1,370.2
C-H,CC(C)[CH]C(=O)c1cccc(S)c1 + [H] (hydrogen atom),384.7
C-H,C[C](C)CC(=O)c1cccc(S)c1 + [H] (hydrogen atom),404.5
C-C,CC(C)C[C]=O + Sc1c[c]ccc1,408.7
C-H,[CH2]C(C)CC(=O)c1cccc(S)c1 + [H] (hydrogen atom),425.7
C-H,CC(C)CC(=O)c1[c]ccc(S)c1 + [H] (hydrogen atom),470.3
C-H,CC(C)CC(=O)c1[c]c(S)ccc1 + [H] (hydrogen atom),471.0
C-H,CC(C)CC(=O)c1c[c]cc(S)c1 + [H] (hydrogen atom),472.3
C-H,CC(C)CC(=O)c1cc[c]c(S)c1 + [H] (hydrogen atom),473.8

### O=S1(=O)CCC=C1C1CC1

bond,radicals formed,bond dissociation enthalpy (kJ/mol)
C-H,O=S1(=O)C[CH]C=C1C1CC1 + [H] (hydrogen atom),355.9
C-H,O=S1(=O)CCC=C1[C]1CC1 + [H] (hydrogen atom),406.4
C-H,O=S1(=O)[CH]CC=C1C1CC1 + [H] (hydrogen atom),415.9
C-H,O=S1(=O)CCC=C1C1[CH]C1 + [H] (hydrogen atom),458.4
C-H,O=S1(=O)CC[C]=C1C1CC1 + [H] (hydrogen atom),467.7
C-C,O=S1(=O)[C]=CCC1 + [CH]1CC1,497.7

### CSc1c(C#N)ccnc1Cc1cnsc1C(F)(F)F

bond,radicals formed,bond dissociation enthalpy (kJ/mol)
C-S,[CH3] (methyl radical) + N#Cc1ccnc(Cc2cnsc2C(F)(F)F)c1[S],292.9
C-H,CSc1c(C#N)ccnc1[CH]c1cnsc1C(F)(F)F + [H] (hydrogen atom),364.4
C-S,C[S] + N#Cc1[c]c(Cc2cnsc2C(F)(F)F)ncc1,368.4
C-C,CSc1[c]nccc1C#N + [CH2]c1cnsc1C(F)(F)F,377.3
C-H,[CH2]Sc1c(C#N)ccnc1Cc1cnsc1C(F)(F)F + [H] (hydrogen atom),403.7
C-C,[CH2]c1nccc(C#N)c1SC + FC(F)(F)c1[c]cns1,410.5
C-H,CSc1c(C#N)c[c]nc1Cc1cnsc1C(F)(F)F + [H] (hydrogen atom),453.0
C-C,CSc1c(C#N)ccnc1Cc1[c]snc1 + F[C](F)F,465.2
C-H,CSc1c(C#N)ccnc1Cc1[c]nsc1C(F)(F)F + [H] (hydrogen atom),467.5
C-H,CSc1c(C#N)[c]cnc1Cc1cnsc1C(F)(F)F + [H] (hydrogen atom),480.5
C-F,CSc1c(C#N)ccnc1Cc1cnsc1[C](F)F + [F] (fluorine atom),488.7
C-C,CSc1[c]ccnc1Cc1cnsc1C(F)(F)F + [C]#N,548.9

### CN(CBr)C(=O)CBr

bond,radicals formed,bond dissociation enthalpy (kJ/mol)
C-Br,[CH2]C(=O)N(C)CBr + [Br] (bromine atom),267.3
C-Br,[CH2]N(C)C(=O)CBr + [Br] (bromine atom),267.3
C-C,CN([C]=O)CBr + [CH2]Br,349.2
C-N,C[N]C(=O)CBr + [CH2]Br,377.9
C-N,C[N]CBr + O=[C]CBr,379.4
C-N,[CH3] (methyl radical) + O=C(CBr)[N]CBr,386.8
C-H,CN(CBr)C(=O)[CH]Br + [H] (hydrogen atom),394.5
C-H,[CH2]N(CBr)C(=O)CBr + [H] (hydrogen atom),395.9
C-H,CN([CH]Br)C(=O)CBr + [H] (hydrogen atom),401.3

### CC(=O)Oc1cccc2cc(C(C)(C)C)[nH]c12

bond,radicals formed,bond dissociation enthalpy (kJ/mol)
C-O,C[C]=O (acetyl radical) + CC(C)(C)c1cc2cccc([O])c2[nH]1,289.7
C-C,C[C](C)c1cc2cccc(OC(C)=O)c2[nH]1 + [CH3] (methyl radical),308.5
N-H,CC(=O)Oc1cccc2c1[N]C(C(C)(C)C)=C2 + [H] (hydrogen atom),385.8
C-C,[CH3] (methyl radical) + CC(C)(C)c1cc2cccc(O[C]=O)c2[nH]1,392.8
C-H,[CH2]C(=O)Oc1cccc2cc(C(C)(C)C)[nH]c12 + [H] (hydrogen atom),411.3
C-O,CC([O])=O + CC(C)(C)c1cc2ccc[c]c2[nH]1,425.1
C-H,[CH2]C(C)(C)c1cc2cccc(OC(C)=O)c2[nH]1 + [H] (hydrogen atom),428.3
C-C,CC(=O)Oc1cccc2c[c][nH]c12 + C[C](C)C (tert-butyl radical),451.7
C-H,CC(=O)Oc1c[c]cc2cc(C(C)(C)C)[nH]c12 + [H] (hydrogen atom),474.1
C-H,CC(=O)Oc1cc[c]c2cc(C(C)(C)C)[nH]c12 + [H] (hydrogen atom),475.3
C-H,CC(=O)Oc1[c]ccc2cc(C(C)(C)C)[nH]c12 + [H] (hydrogen atom),480.1
C-H,CC(=O)Oc1cccc2[c]c(C(C)(C)C)[nH]c12 + [H] (hydrogen atom),499.7

### CC(C)CC(=O)NCS(C)(=O)=O

bond,radicals formed,bond dissociation enthalpy (kJ/mol)
C-S,[CH2]NC(=O)CC(C)C + C[S](=O)=O,278.0
C-S,CC(C)CC(=O)NC[S](=O)=O + [CH3] (methyl radical),300.8
C-C,C[CH]C (isopropyl radical) + [CH2]C(=O)NCS(C)(=O)=O,356.4
C-C,[CH3] (methyl radical) + C[CH]CC(=O)NCS(C)(=O)=O,373.6
C-C,[CH2]C(C)C + CS(=O)(=O)CN[C]=O,379.6
C-H,CC(C)CC(=O)N[CH]S(C)(=O)=O + [H] (hydrogen atom),392.6
C-H,CC(C)[CH]C(=O)NCS(C)(=O)=O + [H] (hydrogen atom),395.3
C-H,C[C](C)CC(=O)NCS(C)(=O)=O + [H] (hydrogen atom),407.9
C-N,CC(C)C[C]=O + CS(=O)(=O)C[NH],412.1
C-N,CC(C)CC([NH])=O + [CH2]S(C)(=O)=O,418.2
C-H,[CH2]C(C)CC(=O)NCS(C)(=O)=O + [H] (hydrogen atom),426.6
C-H,[CH2]S(=O)(=O)CNC(=O)CC(C)C + [H] (hydrogen atom),434.9
N-H,CC(C)CC(=O)[N]CS(C)(=O)=O + [H] (hydrogen atom),463.9